Relaxed molecules: computed positions (bohr); atoms in no particular order

atom x y z
H1 1.866 1.345 -3.673
C2 -0.081 2.563 3.220
C3 3.200 -1.918 -2.847
O4 2.834 0.088 -4.567
C5 -4.026 1.730 1.086
H6 4.645 -1.430 -1.449
H7 1.158 3.680 4.396
C8 0.742 -2.613 -1.544
H9 -3.218 5.006 3.499
H10 2.886 0.069 2.021
H11 3.891 -3.526 -3.927
C12 0.840 0.063 2.234
H13 -3.870 -1.072 -1.807
C14 -2.874 -0.026 -0.362
H15 0.362 -1.474 3.565
N16 -0.298 -0.447 -0.222
C17 -2.470 3.266 2.738
H18 -0.614 -3.206 -2.975
H19 1.046 -4.199 -0.237
H20 -6.015 2.098 0.851

Bonds of each atom but hydrogen, with their lengths:
C2: H7 2.041, C12 2.841, C17 2.537
C3: O4 2.668, H6 2.069, C8 2.868, H11 2.057
O4: H1 1.821, C3 2.668
C5: C14 2.551, C17 2.740, H20 2.036
C8: C3 2.868, N16 2.742, H18 2.059, H19 2.078
C12: C2 2.841, H10 2.057, H15 2.089, N16 2.754
C14: C5 2.551, H13 2.043, N16 2.614
N16: C8 2.742, C12 2.754, C14 2.614
C17: C2 2.537, C5 2.740, H9 2.041

Double bonds: C2=C17, C5=C14

SMILES: OCCN1C=CC=CC1

Atoms in the order of the SMILES: O4, C3, C8, N16, C14, C5, C17, C2, C12

atom x y z
O1 2.953 1.455 0.141
H2 3.817 -1.043 7.214
H3 2.754 -2.143 -2.675
C4 -4.173 -0.432 -3.066
H5 -0.355 5.834 -1.128
C6 2.504 -0.305 5.834
H7 2.381 -5.274 2.390
H8 3.856 0.842 1.610
H9 -0.078 -5.609 4.586
O10 1.707 -2.526 -1.241
H11 2.152 1.710 5.845
Si12 -1.269 1.518 -2.628
H13 -0.498 2.810 -7.053
C14 1.306 -1.837 4.216
C15 -0.465 -0.770 2.259
C16 0.868 -0.156 -0.243
H17 -5.334 -0.456 -1.363
H18 -3.255 5.747 -2.786
H19 -5.331 0.317 -4.600
H20 -3.677 -2.378 -3.531
H21 2.359 2.675 -5.338
C22 1.707 -4.641 4.226
H23 -1.299 0.979 2.960
H24 3.053 -5.195 5.679
H25 -3.095 4.644 0.351
H26 0.915 -0.133 -6.448
C27 -2.070 4.735 -1.435
C28 0.552 1.732 -5.643
H29 -1.990 -2.100 1.866

Bonds of each atom but hydrogen, with their lengths:
O1: H8 1.830, C16 2.663
C4: Si12 3.525, H17 2.061, H19 2.063, H20 2.061
C6: H2 2.043, H11 2.046, C14 2.530
O10: H3 1.816, C16 2.705
Si12: C4 3.525, C16 3.613, C27 3.523, C28 3.529
C14: C6 2.530, C15 2.847, C22 2.833
C15: C14 2.847, C16 2.901, H23 2.061, H29 2.061
C16: O1 2.663, O10 2.705, Si12 3.613, C15 2.901
C22: H7 2.056, H9 2.062, C14 2.833, H24 2.057
C27: H5 2.060, Si12 3.523, H18 2.062, H25 2.061
C28: Si12 3.529, H13 2.062, H21 2.061, H26 2.063

Double bond: C6=C14

SMILES: C=C(C)CC(O)(O)[Si](C)(C)C

Atoms in the order of the SMILES: C6, C14, C22, C15, C16, O10, O1, Si12, C28, C4, C27

atom x y z
C1 -3.892 -2.555 -3.489
H2 -5.145 -4.119 -3.066
H3 -1.157 -1.063 4.033
C4 4.473 -0.674 -1.845
H5 1.680 3.618 -1.182
S6 -1.095 2.959 2.112
C7 1.726 2.285 0.389
C8 -1.817 -2.466 -1.583
H9 -3.126 -2.714 -5.387
O10 -1.785 -3.548 0.416
O11 -3.231 2.316 0.574
O12 0.078 -0.939 -2.394
C13 2.022 -0.410 -0.598
H14 -2.674 1.356 5.827
H15 -4.924 -0.779 -3.352
C16 -1.018 0.872 4.707
H17 1.886 -1.777 0.936
C18 6.517 -0.833 -2.831
O19 -0.812 5.488 3.036
H20 0.690 1.208 5.796
H21 3.302 2.772 1.620
H22 8.313 -0.996 -3.712

Bonds of each atom but hydrogen, with their lengths:
C1: H2 2.048, C8 2.819, H9 2.053, H15 2.059
C4: C13 2.763, C18 2.275
S6: C7 3.374, O11 2.709, C16 3.331, O19 2.707
C7: H5 2.061, S6 3.374, C13 2.885, H21 2.058
C8: C1 2.819, O10 2.273, O12 2.565
O10: C8 2.273
O11: S6 2.709
O12: C8 2.565, C13 2.699
C13: C4 2.763, C7 2.885, O12 2.699, H17 2.059
C16: H3 2.054, S6 3.331, H14 2.057, H20 2.053
C18: C4 2.275, H22 2.007
O19: S6 2.707

Double bonds: S6=O11, S6=O19, C8=O10
Triple bond: C4#C18

C13 [C@@H]: H17, C7, O12 clockwise seen from C4

SMILES: C#C[C@@H](CS(C)(=O)=O)OC(C)=O

Atoms in the order of the SMILES: C18, C4, C13, C7, S6, C16, O11, O19, O12, C8, C1, O10

atom x y z
H1 3.951 0.482 2.450
H2 -7.640 -1.145 1.181
H3 4.548 -1.523 -4.547
S4 -3.862 0.164 3.095
O5 -2.674 -2.382 3.128
H6 5.908 -3.243 -2.032
H7 6.439 0.055 -2.280
C8 -1.602 2.356 1.626
C9 5.041 -1.452 -2.553
H10 4.443 -2.792 2.017
H11 -6.864 2.012 0.276
C12 0.950 0.443 -2.083
N13 2.787 -1.058 -1.059
H14 -2.504 4.201 1.818
C15 -6.131 0.113 0.582
H16 1.347 -1.681 2.551
H17 -0.012 2.308 2.925
H18 1.023 0.446 -4.131
H19 -5.212 -0.617 -1.106
H20 -2.157 2.708 -2.438
C21 3.140 -1.246 1.642
C22 -0.922 1.848 -1.053

Bonds of each atom but hydrogen, with their lengths:
S4: O5 2.810, C8 3.474, C15 3.386
O5: S4 2.810
C8: S4 3.474, H14 2.063, H17 2.054, C22 2.810
C9: H3 2.055, H6 2.057, H7 2.074, N13 2.733
C12: N13 2.584, H18 2.049, C22 2.557
N13: C9 2.733, C12 2.584, C21 2.730
C15: H2 2.054, S4 3.386, H11 2.058, H19 2.056
C21: H1 2.073, H10 2.056, N13 2.730, H16 2.057
C22: C8 2.810, C12 2.557, H20 2.045

Double bonds: S4=O5, C12=C22

C12=C22 Z: N13 and C8 on the same side

SMILES: CN(C)/C=C\C[S@@](C)=O

Atoms in the order of the SMILES: C21, N13, C9, C12, C22, C8, S4, C15, O5

atom x y z
H1 -3.072 0.608 1.490
F2 -0.173 2.547 2.874
C3 -1.063 0.840 1.125
C4 1.091 -0.608 -1.826
C5 0.580 -1.543 0.876
N6 -0.399 1.493 -1.416
O7 2.214 -1.358 -3.640
H8 -0.413 -3.336 0.965
H9 2.211 -1.536 2.118
H10 -0.977 2.894 -2.565

Bonds of each atom but hydrogen, with their lengths:
F2: C3 2.601
C3: H1 2.055, F2 2.601, C5 2.905, N6 2.706
C4: C5 2.905, N6 2.608, O7 2.261
C5: C3 2.905, C4 2.905, H8 2.052, H9 2.050
N6: C3 2.706, C4 2.608, H10 1.902
O7: C4 2.261

Double bond: C4=O7

C3 [C@@H]: H1, F2, N6 clockwise seen from C5

SMILES: O=C1C[C@@H](F)N1

Atoms in the order of the SMILES: O7, C4, C5, C3, F2, N6

atom x y z
C1 0.518 2.159 6.875
H2 4.338 0.727 0.667
H3 -1.019 2.115 2.257
C4 -3.540 -2.702 -4.353
H5 -4.688 -1.144 -3.654
C6 1.044 2.179 2.503
H7 -0.465 -2.358 0.938
H8 -3.462 -4.139 -2.879
H9 -1.538 1.998 6.716
H10 0.209 -3.385 -5.762
H11 1.614 4.174 2.514
H12 2.460 -3.405 -0.332
H13 -0.978 -0.384 -6.540
H14 1.010 4.162 7.023
C15 1.473 1.558 -2.271
C16 1.120 -1.842 -0.275
C17 0.446 -0.697 -2.818
H18 1.144 1.184 8.570
C19 -0.888 -1.791 -5.035
H20 -4.487 -3.519 -5.987
C21 2.300 0.787 0.362
O22 1.733 1.019 4.803
H23 1.656 3.302 -3.320

Bonds of each atom but hydrogen, with their lengths:
C1: H9 2.068, H14 2.068, H18 2.053, O22 2.659
C4: H5 2.058, H8 2.060, C19 2.886, H20 2.058
C6: H3 2.079, H11 2.075, C21 2.846, O22 2.667
C15: C17 2.538, C21 2.865, H23 2.043
C16: H7 2.062, H12 2.060, C17 2.869, C21 2.951
C17: C15 2.538, C16 2.869, C19 2.809
C19: C4 2.886, H10 2.067, H13 2.062, C17 2.809
C21: H2 2.062, C6 2.846, C15 2.865, C16 2.951
O22: C1 2.659, C6 2.667

Double bond: C15=C17

C21 [C@@H]: H2, C6, C16 clockwise seen from C15

SMILES: CCC1=C[C@@H](COC)C1

Atoms in the order of the SMILES: C4, C19, C17, C15, C21, C6, O22, C1, C16

atom x y z
H1 3.828 3.048 3.235
H2 -0.937 3.199 -4.620
H3 -0.582 -0.011 -5.406
O4 -5.904 0.958 -2.853
C5 4.740 -2.682 1.075
H6 -4.653 1.052 1.984
H7 3.651 -2.535 -0.648
C8 2.877 1.307 2.671
S9 -1.706 -1.956 3.659
H10 5.955 -4.308 1.293
O11 -2.258 -0.038 -0.912
H12 2.124 1.531 0.772
S13 0.218 1.128 4.879
H14 -3.110 1.780 -6.744
H15 -5.134 -2.068 0.826
C16 -3.723 -0.640 1.286
C17 4.574 -0.923 2.867
H18 5.640 -1.114 4.605
C19 -1.962 1.475 -5.075
C20 -3.637 0.793 -2.896

Bonds of each atom but hydrogen, with their lengths:
O4: C20 2.273
C5: H7 2.044, H10 2.041, C17 2.517
C8: H1 2.062, H12 2.055, S13 3.461, C17 2.809
S9: S13 3.834, C16 3.381
O11: C16 2.709, C20 2.555
S13: C8 3.461, S9 3.834
C16: H6 2.053, S9 3.381, O11 2.709, H15 2.060
C17: C5 2.517, C8 2.809, H18 2.048
C19: H2 2.057, H3 2.055, H14 2.049, C20 2.832
C20: O4 2.273, O11 2.555, C19 2.832

Double bonds: O4=C20, C5=C17

SMILES: C=CCSSCOC(C)=O

Atoms in the order of the SMILES: C5, C17, C8, S13, S9, C16, O11, C20, C19, O4

atom x y z
O1 1.222 0.747 3.398
H2 -5.891 -0.565 0.252
C3 2.029 -1.225 2.611
H4 0.391 -3.114 5.094
C5 -2.728 0.782 -2.122
C6 3.794 -1.612 0.401
C7 -0.725 2.783 -2.277
O8 1.507 -3.466 3.696
S9 4.687 1.258 -1.197
O10 -2.087 -1.428 -0.716
S11 2.056 1.630 -3.959
H12 5.519 -2.489 1.110
H13 2.919 -2.915 -0.929
C14 -4.001 0.216 0.267
H15 -1.440 4.424 -3.298
H16 -3.716 0.367 -3.868
H17 -3.438 1.251 1.940
H18 -0.097 3.360 -0.406

Bonds of each atom but hydrogen, with their lengths:
O1: C3 2.271
C3: O1 2.271, C6 2.855, O8 2.544
C5: C7 2.835, O10 2.697, C14 2.766, H16 2.049
C6: C3 2.855, S9 3.404, H12 2.061, H13 2.057
C7: C5 2.835, S11 3.449, H15 2.061, H18 2.056
O8: C3 2.544, H4 1.823
S9: C6 3.404, S11 3.833
O10: C5 2.697, C14 2.708
S11: C7 3.449, S9 3.833
C14: H2 2.045, C5 2.766, O10 2.708, H17 2.046

Double bond: O1=C3

SMILES: O=C(O)CSSC[C@@H]1CO1

Atoms in the order of the SMILES: O1, C3, O8, C6, S9, S11, C7, C5, C14, O10